## Computed bond dissociation enthalpies of C=Cc1ccnc(CO)c1 (isolated molecules, 298.15 K, machine-learned potential, ±0.02 eV)

bond: radicals formed; bond dissociation enthalpy (eV)
C-H: C=Cc1ccnc([CH]O)c1 + [H]; 3.444
C-O: [CH2]c1cc(C=C)ccn1 + [OH]; 3.677
C-C: C=Cc1c[c]ncc1 + [CH2]O; 4.251
C-H: C=[C]c1ccnc(CO)c1 + [H]; 4.509
O-H: C=Cc1ccnc(C[O])c1 + [H]; 4.612
C-H: C=Cc1c[c]nc(CO)c1 + [H]; 4.715
C-H: [CH]=Cc1ccnc(CO)c1 + [H]; 4.818
C-H: C=Cc1[c]c(CO)ncc1 + [H]; 4.899
C-H: C=Cc1[c]cnc(CO)c1 + [H]; 4.925
C-C: [CH]=C + OCc1c[c]ccn1; 5.024